Calculated heats of reaction (gas phase, 298.15 K, machine-learned potential, ±0.8 kcal/mol):

reaction: type; heat of reaction (kcal/mol)
CC(=O)Nc1ccc(Cl)c(CO)n1 + hydrogen chloride (Cl) = CC(=O)Nc1cccc(CO)n1 + chlorine (ClCl): reverse of the chlorination of the aromatic ring; 28.5
O=C(CCl)Nc1cccc(CO)n1 + hydrogen chloride (Cl) = CC(=O)Nc1cccc(CO)n1 + chlorine (ClCl): reverse of the chlorination of a saturated carbon; 26.2
CC(=O)Nc1cccc(Cc2ccccc2[N+](=O)[O-])n1 + water (O) = CC(=O)Nc1cccc(Cc2ccccc2)n1 + nitric acid (O[N+](=O)[O-]): reverse of the nitration of the aromatic ring with nitric acid; 30.7
CC(=O)Nc1ccc(Cl)c(Cc2ccccc2)n1 + hydrogen chloride (Cl) = CC(=O)Nc1cccc(Cc2ccccc2)n1 + chlorine (ClCl): reverse of the chlorination of the aromatic ring; 28.8
CC(=O)Nc1ccc([N+](=O)[O-])c(Cl)n1 + water (O) = CC(=O)Nc1cccc(Cl)n1 + nitric acid (O[N+](=O)[O-]): reverse of the nitration of the aromatic ring with nitric acid; 22.2
acetic acid (CC(=O)O) + Nc1cccc(Cl)n1 = CC(=O)Nc1cccc(Cl)n1 + water (O): reverse of the hydrolysis of the C(=O)-N bond; -1.2
CC(=O)Nc1ccc(Cl)c(F)n1 + hydrogen chloride (Cl) = CC(=O)Nc1cccc(F)n1 + chlorine (ClCl): reverse of the chlorination of the aromatic ring; 25.6
CC(=O)Nc1cc([N+](=O)[O-])cc(F)n1 + water (O) = CC(=O)Nc1cccc(F)n1 + nitric acid (O[N+](=O)[O-]): reverse of the nitration of the aromatic ring with nitric acid; 26.2
CC(=O)Nc1nc(N)ccc1[N+](=O)[O-] + water (O) = CC(=O)Nc1cccc(N)n1 + nitric acid (O[N+](=O)[O-]): reverse of the nitration of the aromatic ring with nitric acid; 27.0
acetic acid (CC(=O)O) + Nc1cccc(N)n1 = CC(=O)Nc1cccc(N)n1 + water (O): reverse of the hydrolysis of the C(=O)-N bond; -1.5
CC(=O)Nc1cc(Cl)cc(NC(C)=O)n1 + hydrogen chloride (Cl) = CC(=O)Nc1cccc(NC(C)=O)n1 + chlorine (ClCl): reverse of the chlorination of the aromatic ring; 29.0
CC(=O)Nc1ccc([N+](=O)[O-])c(NC(C)=O)n1 + water (O) = CC(=O)Nc1cccc(NC(C)=O)n1 + nitric acid (O[N+](=O)[O-]): reverse of the nitration of the aromatic ring with nitric acid; 24.9
O=C(CCl)Nc1cccc([N+](=O)[O-])n1 + hydrogen chloride (Cl) = CC(=O)Nc1cccc([N+](=O)[O-])n1 + chlorine (ClCl): reverse of the chlorination of a saturated carbon; 25.6
CC(=O)Nc1ccc([N+](=O)[O-])c([N+](=O)[O-])n1 + water (O) = CC(=O)Nc1cccc([N+](=O)[O-])n1 + nitric acid (O[N+](=O)[O-]): reverse of the nitration of the aromatic ring with nitric acid; 19.7
acetic acid (CC(=O)O) + Oc1cccc(-c2ccccc2)n1 = CC(=O)Oc1cccc(-c2ccccc2)n1 + water (O): reverse of the hydrolysis of the C(=O)-O bond; 7.0
ethane (CC) + O=COc1cccc(-c2ccccc2)n1 = CC(=O)Oc1cccc(-c2ccccc2)n1 + methane (C): reverse of the exchange of groups with methane; -9.7
CNC(=O)c1cccc(OC(C)=O)n1 + water (O) = CC(=O)Oc1cccc(C(=O)O)n1 + methylamine (CN): reverse of the condensation of the acid with methylamine; 9.9
CC(=O)Oc1ccc(Cl)c(C(C)(C)C)n1 + hydrogen chloride (Cl) = CC(=O)Oc1cccc(C(C)(C)C)n1 + chlorine (ClCl): reverse of the chlorination of the aromatic ring; 24.1
CC(=O)Oc1cccc(C(C)(C)CCl)n1 + hydrogen chloride (Cl) = CC(=O)Oc1cccc(C(C)(C)C)n1 + chlorine (ClCl): reverse of the chlorination of a saturated carbon; 29.3
acetic acid (CC(=O)O) + CC(=O)c1cccc(O)n1 = CC(=O)Oc1cccc(C(C)=O)n1 + water (O): reverse of the hydrolysis of the C(=O)-O bond; 7.0
CC(=O)Oc1cccc(C(C)(O)O)n1 = CC(=O)Oc1cccc(C(C)=O)n1 + water (O): reverse of the hydration of the carbonyl group; 4.6
acetic acid (CC(=O)O) + CC(C)c1cccc(O)n1 = CC(=O)Oc1cccc(C(C)C)n1 + water (O): reverse of the hydrolysis of the C(=O)-O bond; 6.9
CC(=O)Oc1ccc(Cl)c(C(C)C)n1 + hydrogen chloride (Cl) = CC(=O)Oc1cccc(C(C)C)n1 + chlorine (ClCl): reverse of the chlorination of the aromatic ring; 27.5